Computed electron affinities of radicals (gas phase, 298.15 K, ±3 kJ/mol)

radical	anion	electron affinity (kJ/mol)
[NH]c1ccc(C(O)C=CC(=O)CF)cc1	[NH-]c1ccc(C(O)C=CC(=O)CF)cc1	210.3
Nc1ccc(C(O)C=CC(=O)[CH]F)cc1	Nc1ccc(C(O)C=CC(=O)[CH-]F)cc1	241.2
Nc1ccc(C([O])C=CC(=O)CF)cc1	Nc1ccc(C([O-])C=CC(=O)CF)cc1	263.0